Computed molecules in contact (isolated molecules, best geometry found, against the relaxed molecules far apart, from a machine-learned potential, ±0.4 kJ/mol):

pair: interaction energy (kJ/mol) | closest contact
C=NCCCl with ethylene oxide, C1CO1: -22 | H···O 2.26 Å

18
C=NCCCl and C1CO1, interaction energy -22 kJ/mol
C -0.554 -1.479 1.842
N 0.237 -0.994 0.978
C 1.210 -0.031 1.458
C 0.958 1.327 0.839
Cl -0.568 2.032 1.453
H -0.511 -1.215 2.901
H -1.310 -2.188 1.524
H 2.197 -0.360 1.127
H 1.214 0.047 2.551
H 0.863 1.254 -0.241
H 1.749 2.022 1.105
C -0.367 -0.639 -2.395
C -1.282 0.442 -2.040
O 0.100 0.713 -2.297
H -0.012 -1.291 -1.610
H -0.382 -1.032 -3.403
H -1.962 0.832 -2.785
H -1.579 0.560 -1.006